Enthalpies of homolysis, calculated (gas phase, 298.15 K, some bonds left out, ±1.8 kJ/mol)

N#CCOC(=O)O:

bond: radicals formed, enthalpy of homolysis (kJ/mol)
- C-C: [C]#N + [CH2]OC(=O)O, 476.9
- C-O: [CH2]C#N + [O]C(=O)O, 318.6
- C-O: N#CC[O] + O=[C]O, 422.7
- C-O: N#CCO[C]=O + [OH], 472.6
- C-H: N#C[CH]OC(=O)O + [H], 381.6
- O-H: N#CCOC([O])=O + [H], 469.0

O=c1ccn(CF)cc1:

- C-N: O=C1C=C[N]C=C1 + [CH2]F, 333.3
- C-F: [CH2]n1ccc(=O)cc1 + [F], 448.9
- C-H: O=c1[c]cn(CF)cc1 + [H], 485.4
- C-H: O=c1c[c]n(CF)cc1 + [H], 469.5
- C-H: O=c1ccn([CH]F)cc1 + [H], 413.7

CC(C)C=CC=O:

- C-C: [CH3] + C[CH]C=CC=O, 297.6
- C-C: C[CH]C + [CH]=CC=O, 424.4
- C-C: [CH]=CC(C)C + [CH]=O, 410.9
- C-H: [CH2]C(C)C=CC=O + [H], 427.3
- C-H: C[C](C)C=CC=O + [H], 332.7
- C-H: CC(C)[C]=CC=O + [H], 454.9
- C-H: CC(C)C=[C]C=O + [H], 471.7
- C-H: CC(C)C=C[C]=O + [H], 377.7

Nc1nnsn1:

- C-N: [NH2] + [c]1nnsn1, 477.4
- N-H: [NH]c1nnsn1 + [H], 414.3

Cc1n[nH]cc1Cl:

- C-C: [CH3] + Clc1[c]n[nH]c1, 468.9
- C-H: [CH2]c1n[nH]cc1Cl + [H], 386.4
- N-H: CC1=N[N]C=C1Cl + [H], 433.1
- C-H: Cc1n[nH][c]c1Cl + [H], 504.8